Conformers (calculated, isolated molecules, atoms numbered as in the SMILES, hydrogens last, ±0.4 kJ/mol)

**CC(=O)O[C@H]1CC[C@H](CO)CC1**

conformer,shape,ΔE (kJ/mol)
1,C1-C2-O4-C5 -179°; C2-O4-C5-C6 82°; C7-C8-C9-O10 177°; C8-C9-O10-H24 -65°; O4 on C5 equatorial; C9 on C8 equatorial,0.0
2,C1-C2-O4-C5 -179°; C2-O4-C5-C6 82°; C7-C8-C9-O10 -60°; C8-C9-O10-H24 -72°; O4 on C5 equatorial; C9 on C8 equatorial,2.1
3,C1-C2-O4-C5 180°; C2-O4-C5-C6 157°; C7-C8-C9-O10 58°; C8-C9-O10-H24 61°; O4 on C5 axial; C9 on C8 axial,7.2
4,C1-C2-O4-C5 -180°; C2-O4-C5-C6 -64°; C7-C8-C9-O10 176°; C8-C9-O10-H24 -179°; O4 on C5 equatorial; C9 on C8 equatorial,10.9
5,C1-C2-O4-C5 -180°; C2-O4-C5-C6 82°; C7-C8-C9-O10 -65°; C8-C9-O10-H24 180°; O4 on C5 axial; C9 on C8 axial,11.5

**O=S(=O)(N[C@@H]1CCCSc2cnccc21)c1cccnn1**

conformer,shape,ΔE (kJ/mol)
1,O1-S2-N4-C5 35°; S2-N4-C5-C6 -159°; O1-S2-C16-C17 12°,0.0
2,O1-S2-N4-C5 44°; S2-N4-C5-C6 -124°; O1-S2-C16-C17 132°,3.7
3,O1-S2-N4-C5 41°; S2-N4-C5-C6 -122°; O1-S2-C16-C17 127°,3.8
4,O1-S2-N4-C5 43°; S2-N4-C5-C6 -127°; O1-S2-C16-C17 133°,3.9
5,O1-S2-N4-C5 -169°; S2-N4-C5-C6 -94°; O1-S2-C16-C17 103°,9.8

**FC(F)[C@@H](Br)CCc1ccccc1**

conformer,shape,ΔE (kJ/mol)
1,F1-C2-C4-Br5 171°; C2-C4-C6-C7 173°; C4-C6-C7-C8 -57°; C6-C7-C8-C9 -72°,0.0
2,F1-C2-C4-Br5 -72°; C2-C4-C6-C7 171°; C4-C6-C7-C8 -179°; C6-C7-C8-C9 90°,5.3
3,F1-C2-C4-Br5 -180°; C2-C4-C6-C7 -73°; C4-C6-C7-C8 60°; C6-C7-C8-C9 64°,6.7
4,F1-C2-C4-Br5 162°; C2-C4-C6-C7 63°; C4-C6-C7-C8 173°; C6-C7-C8-C9 85°,10.1

**CC(=O)CCC(=O)/C=C/C(=O)O**

conformer,shape,ΔE (kJ/mol)
1,C1-C2-C4-C5 156°; C2-C4-C5-C6 -66°; C4-C5-C6-O7 -5°; C5-C6-C8-C9 -178°; C8-C9-C10-O11 0°,0.0
2,C1-C2-C4-C5 157°; C2-C4-C5-C6 -67°; C4-C5-C6-O7 -5°; C5-C6-C8-C9 -1°; C8-C9-C10-O11 -1°,0.6
3,C1-C2-C4-C5 -159°; C2-C4-C5-C6 67°; C4-C5-C6-O7 6°; C5-C6-C8-C9 0°; C8-C9-C10-O11 180°,0.9
4,C1-C2-C4-C5 180°; C2-C4-C5-C6 -180°; C4-C5-C6-O7 0°; C5-C6-C8-C9 0°; C8-C9-C10-O11 0°,4.6
5,C1-C2-C4-C5 -180°; C2-C4-C5-C6 -179°; C4-C5-C6-O7 0°; C5-C6-C8-C9 -180°; C8-C9-C10-O11 0°,4.7

**CC(=O)CCC(=O)/C=C\C(=O)O**

conformer,shape,ΔE (kJ/mol)
1,C1-C2-C4-C5 -169°; C2-C4-C5-C6 66°; C4-C5-C6-O7 15°; C5-C6-C8-C9 180°; C8-C9-C10-O11 180°; hydrogen bond O12-H···O7 1.63 Å,0.0
2,C1-C2-C4-C5 173°; C2-C4-C5-C6 -66°; C4-C5-C6-O7 -18°; C5-C6-C8-C9 173°; C8-C9-C10-O11 -174°; hydrogen bond O12-H···O7 1.63 Å,0.1
3,C1-C2-C4-C5 -174°; C2-C4-C5-C6 66°; C4-C5-C6-O7 19°; C5-C6-C8-C9 -179°; C8-C9-C10-O11 -179°; hydrogen bond O12-H···O7 1.63 Å,0.1
4,C1-C2-C4-C5 -180°; C2-C4-C5-C6 179°; C4-C5-C6-O7 0°; C5-C6-C8-C9 -180°; C8-C9-C10-O11 180°; hydrogen bond O12-H···O7 1.63 Å,4.6

**OCCc1nc(CC[C@@H]2CN[C@@H]3CCOCC[C@@H]23)n[nH]1**

conformer,shape,ΔE (kJ/mol)
1,H21-O1-C2-C3 -62°; O1-C2-C3-C4 63°; C2-C3-C4-N5 -18°; N5-C6-C7-C8 -56°; C6-C7-C8-C9 -67°; hydrogen bond O1-H···N5 2.07 Å,0.0
2,H21-O1-C2-C3 -75°; O1-C2-C3-C4 -62°; C2-C3-C4-N5 -145°; N5-C6-C7-C8 59°; C6-C7-C8-C9 63°; hydrogen bond N20-H···O1 2.20 Å,8.3
3,H21-O1-C2-C3 -55°; O1-C2-C3-C4 66°; C2-C3-C4-N5 -37°; N5-C6-C7-C8 62°; C6-C7-C8-C9 68°; hydrogen bond O1-H···N5 2.05 Å,8.4
4,H21-O1-C2-C3 -56°; O1-C2-C3-C4 65°; C2-C3-C4-N5 -32°; N5-C6-C7-C8 62°; C6-C7-C8-C9 -179°; hydrogen bond O1-H···N5 2.04 Å,8.9
5,H21-O1-C2-C3 57°; O1-C2-C3-C4 -65°; C2-C3-C4-N5 38°; N5-C6-C7-C8 103°; C6-C7-C8-C9 -63°; hydrogen bond O1-H···N5 2.05 Å,11.1